**Calculated heats of reaction (gas phase, 298.15 K, ±0.7 kcal/mol)**

reaction: type | heat of reaction (kcal/mol) | ΔG (kcal/mol)
- CSCC(Cl)CCOP(=O)(O)O -> CSCC=CCOP(=O)(O)O + Cl (hydrogen chloride): reverse of the addition of hydrogen chloride to the C=C bond | 13.4 | 2.2
- CC=CCSC + COP(=O)(O)O (methyl phosphate) -> CSCC=CCOP(=O)(O)O + C (methane): reverse of the exchange of groups with methane | -8.1 | -3.6
- CS(=O)CC=CCOP(=O)(O)O + O (water) -> CSCC=CCOP(=O)(O)O + OO (hydrogen peroxide): reverse of the oxidation of the sulfur atom with hydrogen peroxide | 58.0 | 55.1
- CSCCC(O)COP(=O)(O)O -> CSCC=CCOP(=O)(O)O + O (water): reverse of the addition of water to the C=C bond | 8.4 | -3.1
- CSCC(O)CCOP(=O)(O)O -> CSCC=CCOP(=O)(O)O + O (water): reverse of the addition of water to the C=C bond | 8.2 | -2.0
- CSCC(Br)CCOP(=O)(O)O -> CSCC=CCOP(=O)(O)O + Br (hydrogen bromide): reverse of the addition of hydrogen bromide to the C=C bond | 13.2 | 2.1
- CSCCC(Cl)COP(=O)(O)O -> CSCC=CCOP(=O)(O)O + Cl (hydrogen chloride): reverse of the addition of hydrogen chloride to the C=C bond | 14.6 | 3.1
- CSCC=CCO + O=P(O)(O)O (phosphoric acid) -> CSCC=CCOP(=O)(O)O + O (water): reverse of the hydrolysis of the phosphate | -6.7 | -3.7
- CC(C)CC(O)(O)Cl + Cl (hydrogen chloride) -> CC(C)CC(O)O + ClCl (chlorine): reverse of the chlorination of a saturated carbon | 32.2 | 32.1
- CC(CCl)CC(O)O + Cl (hydrogen chloride) -> CC(C)CC(O)O + ClCl (chlorine): reverse of the chlorination of a saturated carbon | 29.0 | 28.2
- CCC(C)C + OCO -> CC(C)CC(O)O + C (methane): reverse of the exchange of groups with methane | -8.2 | -6.5
- CC(C)CC(=O)O + [H][H] (hydrogen) -> CC(C)CC(O)O: reverse of the loss of hydrogen from the alcohol | -0.9 | 7.7
- CC(C)C=CO + O (water) -> CC(C)CC(O)O: reverse of the loss of water | -15.6 | -4.2
- CCCCCC(CN)C(F)(F)F -> NCC(CC1CCC1)C(F)(F)F + [H][H] (hydrogen): reverse of the opening of the four-membered ring with hydrogen | 32.2 | 25.4
- NC(Cl)C(CC1CCC1)C(F)(F)F + Cl (hydrogen chloride) -> NCC(CC1CCC1)C(F)(F)F + ClCl (chlorine): reverse of the chlorination of a saturated carbon | 32.0 | 31.2
- CCC(C)CC(CN)C(F)(F)F -> NCC(CC1CCC1)C(F)(F)F + [H][H] (hydrogen): reverse of the opening of the four-membered ring with hydrogen | 34.0 | 26.8
- CC(CN)C(F)(F)F + CC1CCC1 (methylcyclobutane) -> NCC(CC1CCC1)C(F)(F)F + C (methane): reverse of the exchange of groups with methane | -2.7 | -0.1
- CC(CN)CC1CCC1 + FC(F)F (fluoroform) -> NCC(CC1CCC1)C(F)(F)F + C (methane): reverse of the exchange of groups with methane | -9.8 | -7.5
- NCC(CC1(Cl)CCC1)C(F)(F)F + Cl (hydrogen chloride) -> NCC(CC1CCC1)C(F)(F)F + ClCl (chlorine): reverse of the chlorination of a saturated carbon | 32.1 | 31.1
- O=Cc1cc(Cl)cc(S)n1 + Cl (hydrogen chloride) -> O=Cc1cccc(S)n1 + ClCl (chlorine): reverse of the chlorination of the aromatic ring | 28.4 | 28.0
- ON=Cc1cccc(S)n1 + O (water) -> O=Cc1cccc(S)n1 + NO (hydroxylamine): reverse of the oxime formation | 13.5 | 12.3
- CN=Cc1cccc(S)n1 + O (water) -> O=Cc1cccc(S)n1 + CN (methylamine): reverse of the imine formation with methylamine | 5.5 | 4.3
- COC(O)c1cccc(S)n1 -> O=Cc1cccc(S)n1 + CO (methanol): reverse of the addition of methanol to the carbonyl group | 10.8 | -2.0
- O=Cc1ccc(Cl)c(S)n1 + Cl (hydrogen chloride) -> O=Cc1cccc(S)n1 + ClCl (chlorine): reverse of the chlorination of the aromatic ring | 28.2 | 27.5
- O=C(O)c1cccc(S)n1 + O (water) -> O=Cc1cccc(S)n1 + OO (hydrogen peroxide): reverse of the oxidation of the C(=O)-H group with hydrogen peroxide | 87.4 | 85.8
- O=Cc1ccc([N+](=O)[O-])c(S)n1 + O (water) -> O=Cc1cccc(S)n1 + O[N+](=O)[O-] (nitric acid): reverse of the nitration of the aromatic ring with nitric acid | 25.2 | 23.4
- O=Cc1nc(S)ccc1[N+](=O)[O-] + O (water) -> O=Cc1cccc(S)n1 + O[N+](=O)[O-] (nitric acid): reverse of the nitration of the aromatic ring with nitric acid | 19.7 | 18.3
- CCc1ccnc(Br)c1Cl + Cl (hydrogen chloride) -> CCc1ccnc(Br)c1 + ClCl (chlorine): reverse of the chlorination of the aromatic ring | 26.9 | 26.1
- CCc1cc(Br)ncc1[N+](=O)[O-] + O (water) -> CCc1ccnc(Br)c1 + O[N+](=O)[O-] (nitric acid): reverse of the nitration of the aromatic ring with nitric acid | 25.6 | 23.8
- CCc1ccnc(Cl)c1 + Br (hydrogen bromide) -> CCc1ccnc(Br)c1 + Cl (hydrogen chloride): reverse of the exchange of bromine for chlorine | -0.6 | -0.6
- CC (ethane) + Cc1ccnc(Br)c1 -> CCc1ccnc(Br)c1 + C (methane): reverse of the exchange of groups with methane | -2.6 | -1.3
- ClCCc1ccnc(Br)c1 + Cl (hydrogen chloride) -> CCc1ccnc(Br)c1 + ClCl (chlorine): reverse of the chlorination of a saturated carbon | 27.8 | 27.3
- CCc1ccnc(Br)c1[N+](=O)[O-] + O (water) -> CCc1ccnc(Br)c1 + O[N+](=O)[O-] (nitric acid): reverse of the nitration of the aromatic ring with nitric acid | 22.5 | 21.0
- CC(Cl)c1ccnc(Br)c1 + Cl (hydrogen chloride) -> CCc1ccnc(Br)c1 + ClCl (chlorine): reverse of the chlorination of a saturated carbon | 28.9 | 27.9
- CCc1cc(Br)ncc1Cl + Cl (hydrogen chloride) -> CCc1ccnc(Br)c1 + ClCl (chlorine): reverse of the chlorination of the aromatic ring | 28.6 | 27.8
- CN=CC1CCC(OC(C)=O)CC1 + O (water) -> CC(=O)OC1CCC(C=O)CC1 + CN (methylamine): reverse of the imine formation with methylamine | 5.2 | 3.7
- CC(=O)OC1(Cl)CCC(C=O)CC1 + Cl (hydrogen chloride) -> CC(=O)OC1CCC(C=O)CC1 + ClCl (chlorine): reverse of the chlorination of a saturated carbon | 29.1 | 27.9
- CC(=O)O (acetic acid) + O=CC1CCC(O)CC1 -> CC(=O)OC1CCC(C=O)CC1 + O (water): reverse of the hydrolysis of the C(=O)-O bond | -4.1 | -2.6
- CC(=O)OC1CCC(C(=O)O)CC1 + O (water) -> CC(=O)OC1CCC(C=O)CC1 + OO (hydrogen peroxide): reverse of the oxidation of the C(=O)-H group with hydrogen peroxide | 88.5 | 87.1
- CC(=O)OC1CCC(C=O)CC1Cl + Cl (hydrogen chloride) -> CC(=O)OC1CCC(C=O)CC1 + ClCl (chlorine): reverse of the chlorination of a saturated carbon | 30.5 | 29.6
- C=O (formaldehyde) + CC(=O)OC1CCC(C)CC1 -> CC(=O)OC1CCC(C=O)CC1 + C (methane): reverse of the exchange of groups with methane | -9.8 | -8.7
- CC(=O)OC1CCC(CO)CC1 -> CC(=O)OC1CCC(C=O)CC1 + [H][H] (hydrogen): reverse of the hydrogenation of the C=O bond | 16.9 | 8.2
- CC(=O)OC1CCC(C(O)C#N)CC1 -> CC(=O)OC1CCC(C=O)CC1 + C#N (hydrogen cyanide): reverse of the addition of hydrogen cyanide to the carbonyl group | 13.9 | 2.7
- C=Cc1nccc(C(=O)O)n1 + N (ammonia) -> C=Cc1nccc(C(N)=O)n1 + O (water): reverse of the hydrolysis of the C(=O)-N bond | -4.3 | -4.7
- C=C (ethylene) + Cc1nccc(C(N)=O)n1 -> C=Cc1nccc(C(N)=O)n1 + C (methane): reverse of the exchange of groups with methane | -6.4 | -4.7
- NC(=O)c1ccnc(CCBr)n1 -> C=Cc1nccc(C(N)=O)n1 + Br (hydrogen bromide): reverse of the addition of hydrogen bromide to the C=C bond | 15.3 | 4.3
- CC(Br)c1nccc(C(N)=O)n1 -> C=Cc1nccc(C(N)=O)n1 + Br (hydrogen bromide): reverse of the addition of hydrogen bromide to the C=C bond | 15.5 | 4.6
- C=Cc1ncc(Cl)c(C(N)=O)n1 + Cl (hydrogen chloride) -> C=Cc1nccc(C(N)=O)n1 + ClCl (chlorine): reverse of the chlorination of the aromatic ring | 22.4 | 21.9
- CCc1nccc(C(N)=O)n1 -> C=Cc1nccc(C(N)=O)n1 + [H][H] (hydrogen): reverse of the hydrogenation of the C=C bond | 28.7 | 20.4
- CC(O)c1nccc(C(N)=O)n1 -> C=Cc1nccc(C(N)=O)n1 + O (water): reverse of the addition of water to the C=C bond | 11.1 | -0.2
- C#Cc1cccc2ccc(C(C)(C)Cl)cc12 + Cl (hydrogen chloride) -> C#Cc1cccc2ccc(C(C)C)cc12 + ClCl (chlorine): reverse of the chlorination of a saturated carbon | 31.5 | 30.2
- C#Cc1c(Cl)ccc2ccc(C(C)C)cc12 + Cl (hydrogen chloride) -> C#Cc1cccc2ccc(C(C)C)cc12 + ClCl (chlorine): reverse of the chlorination of the aromatic ring | 28.6 | 28.0
- C#Cc1c([N+](=O)[O-])ccc2ccc(C(C)C)cc12 + O (water) -> C#Cc1cccc2ccc(C(C)C)cc12 + O[N+](=O)[O-] (nitric acid): reverse of the nitration of the aromatic ring with nitric acid | 25.7 | 24.2
- C#Cc1cccc2c([N+](=O)[O-])cc(C(C)C)cc12 + O (water) -> C#Cc1cccc2ccc(C(C)C)cc12 + O[N+](=O)[O-] (nitric acid): reverse of the nitration of the aromatic ring with nitric acid | 27.0 | 25.6
- C#Cc1cccc2c(Cl)cc(C(C)C)cc12 + Cl (hydrogen chloride) -> C#Cc1cccc2ccc(C(C)C)cc12 + ClCl (chlorine): reverse of the chlorination of the aromatic ring | 29.4 | 28.8
- C=Cc1cccc2ccc(C(C)C)cc12 -> C#Cc1cccc2ccc(C(C)C)cc12 + [H][H] (hydrogen): reverse of the hydrogenation of the C#C bond to C=C | 38.8 | 29.9
- C#Cc1cccc2ccc(CC)cc12 + CC (ethane) -> C#Cc1cccc2ccc(C(C)C)cc12 + C (methane): reverse of the exchange of groups with methane | -3.9 | -2.7
- C#Cc1cccc2ccc(C(C)CCl)cc12 + Cl (hydrogen chloride) -> C#Cc1cccc2ccc(C(C)C)cc12 + ClCl (chlorine): reverse of the chlorination of a saturated carbon | 28.6 | 28.0
- O=[N+]([O-])c1onnc1C=NO + O (water) -> ON=Cc1conn1 + O[N+](=O)[O-] (nitric acid): reverse of the nitration of the aromatic ring with nitric acid | 13.6 | 12.8
- C=NO + Cc1conn1 -> ON=Cc1conn1 + C (methane): reverse of the exchange of groups with methane | -7.3 | -4.8
- ON=Cc1nnoc1Cl + Cl (hydrogen chloride) -> ON=Cc1conn1 + ClCl (chlorine): reverse of the chlorination of the aromatic ring | 21.8 | 21.9
- ONCc1conn1 -> ON=Cc1conn1 + [H][H] (hydrogen): reverse of the hydrogenation of the C=N bond | 11.2 | 3.5
- CN(C)c1cccc2ccc(C(O)Cl)cc12 + Cl (hydrogen chloride) -> CN(C)c1cccc2ccc(CO)cc12 + ClCl (chlorine): reverse of the chlorination of a saturated carbon | 33.1 | 32.1
- CN(C)c1cccc2ccc(CO)c([N+](=O)[O-])c12 + O (water) -> CN(C)c1cccc2ccc(CO)cc12 + O[N+](=O)[O-] (nitric acid): reverse of the nitration of the aromatic ring with nitric acid | 24.5 | 22.8
- CN(C)c1ccc(Cl)c2ccc(CO)cc12 + Cl (hydrogen chloride) -> CN(C)c1cccc2ccc(CO)cc12 + ClCl (chlorine): reverse of the chlorination of the aromatic ring | 29.0 | 28.5
- CN(CCl)c1cccc2ccc(CO)cc12 + Cl (hydrogen chloride) -> CN(C)c1cccc2ccc(CO)cc12 + ClCl (chlorine): reverse of the chlorination of a saturated carbon | 33.4 | 32.8
- CN(C)c1c([N+](=O)[O-])ccc2ccc(CO)cc12 + O (water) -> CN(C)c1cccc2ccc(CO)cc12 + O[N+](=O)[O-] (nitric acid): reverse of the nitration of the aromatic ring with nitric acid | 25.8 | 24.4
- CN(C)c1cccc2ccc(CO)c(Cl)c12 + Cl (hydrogen chloride) -> CN(C)c1cccc2ccc(CO)cc12 + ClCl (chlorine): reverse of the chlorination of the aromatic ring | 22.3 | 21.0
- CO (methanol) + Cc1ccc2cccc(N(C)C)c2c1 -> CN(C)c1cccc2ccc(CO)cc12 + C (methane): reverse of the exchange of groups with methane | -5.0 | -2.8
- CN(C)c1cccc2ccc(C=O)cc12 + [H][H] (hydrogen) -> CN(C)c1cccc2ccc(CO)cc12: reverse of the loss of hydrogen from the alcohol | -13.3 | -4.9